## Effects of one substituent (computed, isolated molecules, 298.15 K, ±2 kJ/mol)

### Bond dissociation enthalpy

| substituent | molecule | product | bond dissociation enthalpy (kJ/mol) |
| --- | --- | --- | --- |
| hydroxy | CN(C)COC(=O)C(O)O | CN(C)COC(=O)C([O])O + [H] | 440 |
| methylthio | CSC(O)C(=O)OCN(C)C | CSC([O])C(=O)OCN(C)C + [H] | 446 |
| mercapto | CN(C)COC(=O)C(O)S | CN(C)COC(=O)C([O])S + [H] | 446 |
| amino | CN(C)COC(=O)C(N)O | CN(C)COC(=O)C(N)[O] + [H] | 452 |
| fluoro | CN(C)COC(=O)C(O)F | CN(C)COC(=O)C([O])F + [H] | 453 |
| acetyl | CC(=O)C(O)C(=O)OCN(C)C | CC(=O)C([O])C(=O)OCN(C)C + [H] | 453 |
| benzyl | CN(C)COC(=O)C(O)Cc1ccccc1 | CN(C)COC(=O)C([O])Cc1ccccc1 + [H] | 457 |
| aminomethyl | CN(C)COC(=O)C(O)CN | CN(C)COC(=O)C([O])CN + [H] | 458 |
| H | CN(C)COC(=O)CO | CN(C)COC(=O)C[O] + [H] | 459 |
| tert-butyl | CN(C)COC(=O)C(O)C(C)(C)C | CN(C)COC(=O)C([O])C(C)(C)C + [H] | 459 |
| bromo | CN(C)COC(=O)C(O)Br | CN(C)COC(=O)C([O])Br + [H] | 461 |
| nitro | CN(C)COC(=O)C(O)[N+](=O)[O-] | CN(C)COC(=O)C([O])[N+](=O)[O-] + [H] | 461 |
| chloro | CN(C)COC(=O)C(O)Cl | CN(C)COC(=O)C([O])Cl + [H] | 461 |
| hydroxymethyl | CN(C)COC(=O)C(O)CO | CN(C)COC(=O)C([O])CO + [H] | 463 |
| ethyl | CCC(O)C(=O)OCN(C)C | CCC([O])C(=O)OCN(C)C + [H] | 463 |
| methyl | CC(O)C(=O)OCN(C)C | CC([O])C(=O)OCN(C)C + [H] | 463 |
| ethynyl | C#CC(O)C(=O)OCN(C)C | C#CC([O])C(=O)OCN(C)C + [H] | 466 |
| methoxycarbonyl | COC(=O)C(O)C(=O)OCN(C)C | COC(=O)C([O])C(=O)OCN(C)C + [H] | 468 |
| carboxy | CN(C)COC(=O)C(O)C(=O)O | CN(C)COC(=O)C([O])C(=O)O + [H] | 468 |
| trifluoromethyl | CN(C)COC(=O)C(O)C(F)(F)F | CN(C)COC(=O)C([O])C(F)(F)F + [H] | 471 |

### Proton affinity

| substituent | molecule | product | proton affinity (kJ/mol) |
| --- | --- | --- | --- |
| methylsulfonyl | CC(=O)CC(=S)S(C)(=O)=O | CC(=O)CC(=[SH+])S(C)(=O)=O | 790 |
| H | CC(=O)CC=S | CC(=O)CC=[SH+] | 811 |
| hydroxymethyl | CC(=O)CC(=S)CO | CC(=O)CC(=[SH+])CO | 851 |
| 4-pyridyl | CC(=O)CC(=S)c1ccncc1 | CC(=O)CC(=[SH+])c1ccncc1 | 853 |
| carboxymethyl | CC(=O)CC(=S)CC(=O)O | CC(=O)CC(=[SH+])CC(=O)O | 854 |
| 4-chlorophenyl | CC(=O)CC(=S)c1ccc(Cl)cc1 | CC(=O)CC(=[SH+])c1ccc(Cl)cc1 | 867 |
| methoxy | COC(=S)CC(C)=O | COC(=[SH+])CC(C)=O | 871 |
| trimethylsilyl | CC(=O)CC(=S)[Si](C)(C)C | CC(=O)CC(=[SH+])[Si](C)(C)C | 878 |